## Vibrations (calculated, gas phase, harmonic)

### CC(=O)CCC(=O)C(=O)CCO, C8H12O4

Frequencies (harmonic, cm-1): 25, 38, 58, 68, 102, 112, 140, 175, 217, 236, 276, 321, 357, 417, 454, 470, 494, 546, 566, 608, 716, 751, 772, 865, 890, 928, 950, 974, 990, 1036, 1064, 1089, 1100, 1177, 1201, 1206, 1236, 1247, 1272, 1379, 1380, 1399, 1407, 1412, 1428, 1442, 1453, 1473, 1482, 1486, 1513, 1754, 1761, 1766, 3031, 3043, 3048, 3048, 3070, 3092, 3094, 3113, 3117, 3139, 3167, 3818
Zero-point energy: 122.2 kcal/mol
Entropy at 298.15 K (vibrations below 60 cm^-1 counted as 60): 487.4 J/(mol K)
Rotational constants (GHz): 1.883, 0.477, 0.445

### CC(=O)CCC(=O)C(=O)Cc1ccc(C)cc1, C14H16O3

Frequencies (harmonic, cm-1): 13, 23, 24, 30, 44, 50, 72, 96, 128, 142, 173, 244, 252, 294, 298, 348, 370, 389, 413, 424, 461, 466, 511, 535, 575, 600, 650, 686, 717, 730, 757, 794, 828, 851, 854, 882, 923, 948, 966, 984, 987, 1008, 1023, 1036, 1042, 1065, 1089, 1130, 1162, 1189, 1204, 1213, 1219, 1244, 1250, 1284, 1306, 1328, 1352, 1380, 1400, 1414, 1418, 1440, 1445, 1456, 1472, 1475, 1487, 1497, 1502, 1553, 1624, 1663, 1760, 1764, 1780, 3039, 3042, 3046, 3058, 3080, 3093, 3106, 3115, 3116, 3128, 3144, 3164, 3168, 3172, 3185, 3193
Zero-point energy: 168.8 kcal/mol
Entropy at 298.15 K (vibrations below 60 cm^-1 counted as 60): 574.4 J/(mol K)
Rotational constants (GHz): 0.959, 0.213, 0.194

### CC(=O)NCC(=O)C(=O)CCCO, C8H13NO4

Frequencies (harmonic, cm-1): 49, 65, 76, 86, 96, 114, 128, 176, 203, 216, 284, 310, 326, 336, 383, 448, 472, 498, 543, 582, 612, 638, 665, 710, 833, 843, 867, 901, 931, 951, 1007, 1040, 1049, 1063, 1099, 1114, 1142, 1180, 1232, 1265, 1281, 1302, 1312, 1359, 1387, 1398, 1409, 1412, 1428, 1458, 1464, 1480, 1494, 1495, 1515, 1562, 1729, 1757, 1778, 3033, 3044, 3052, 3061, 3082, 3089, 3098, 3113, 3141, 3144, 3157, 3631, 3661
Zero-point energy: 134.2 kcal/mol
Entropy at 298.15 K (vibrations below 60 cm^-1 counted as 60): 495.2 J/(mol K)
Rotational constants (GHz): 1.277, 0.570, 0.486

### CC(=O)NCC(=O)C(=O)CCN, C7H12N2O3

Frequencies (harmonic, cm-1): 18, 40, 48, 55, 82, 92, 115, 184, 188, 234, 248, 295, 321, 376, 442, 458, 475, 543, 584, 630, 643, 726, 795, 831, 902, 917, 983, 991, 1008, 1020, 1047, 1061, 1097, 1140, 1184, 1230, 1248, 1261, 1285, 1323, 1368, 1396, 1413, 1422, 1476, 1482, 1483, 1496, 1525, 1552, 1660, 1743, 1762, 1772, 3016, 3048, 3059, 3072, 3079, 3090, 3139, 3140, 3154, 3503, 3595, 3634
Zero-point energy: 123.2 kcal/mol
Entropy at 298.15 K (vibrations below 60 cm^-1 counted as 60): 498.4 J/(mol K)
Rotational constants (GHz): 1.890, 0.420, 0.403

### CC(=O)NCC(=O)C(=O)CN, C6H10N2O3

Frequencies (harmonic, cm-1): 32, 50, 57, 72, 87, 114, 170, 196, 223, 243, 301, 342, 377, 415, 469, 540, 563, 609, 632, 712, 786, 862, 907, 924, 980, 1019, 1039, 1063, 1140, 1154, 1171, 1262, 1282, 1325, 1355, 1376, 1403, 1408, 1460, 1468, 1479, 1493, 1563, 1676, 1723, 1759, 1772, 3053, 3060, 3067, 3105, 3121, 3141, 3158, 3507, 3586, 3669
Zero-point energy: 105.1 kcal/mol
Entropy at 298.15 K (vibrations below 60 cm^-1 counted as 60): 472.5 J/(mol K)
Rotational constants (GHz): 1.425, 0.934, 0.713

### CC(=O)NCC(=O)C(=O)COC(F)(F)F, C7H8F3NO4

Frequencies (harmonic, cm-1): 34, 42, 49, 60, 71, 92, 104, 115, 166, 220, 234, 247, 268, 325, 374, 414, 442, 447, 484, 536, 562, 604, 619, 628, 644, 676, 714, 821, 863, 881, 976, 1014, 1023, 1052, 1066, 1134, 1138, 1190, 1236, 1259, 1282, 1314, 1322, 1339, 1354, 1409, 1414, 1468, 1480, 1488, 1493, 1561, 1717, 1770, 1789, 3061, 3069, 3081, 3124, 3142, 3148, 3152, 3669
Zero-point energy: 100.7 kcal/mol
Entropy at 298.15 K (vibrations below 60 cm^-1 counted as 60): 528.8 J/(mol K)
Rotational constants (GHz): 0.945, 0.430, 0.355